**Calculated bonds broken and formed (isolated molecules, 298.15 K, bond dissociation enthalpies in kcal/mol, machine-learned potential, ±0.5 kcal/mol)**

CC(=O)NCNC(C)=O + Br → CC(=O)NCNC(=O)CBr + [H][H]: ΔH 16.0 kcal/mol
  broken: C-H in CC(=O)NCNC(C)=O 98.3, Br-H in Br 87.2
  formed: C-Br in CC(=O)NCNC(=O)CBr 65.4, H-H in [H][H] 104.1